Bonds broken and formed, computed (gas phase, 298.15 K, bond dissociation enthalpies in kJ/mol, ±2 kJ/mol):

O=C(O)c1cccc(C(=O)OC[N+](=O)[O-])c1 + hydrogen sulfide (S) → O=C(OC[N+](=O)[O-])c1cccc(S)c1 + formic acid (O=CO): ΔH 47.2 kJ/mol
  broken: C-C in O=C(O)c1cccc(C(=O)OC[N+](=O)[O-])c1 446.0, S-H in hydrogen sulfide (S) 380.5
  formed: C-S in O=C(OC[N+](=O)[O-])c1cccc(S)c1 367.7, C-H in formic acid (O=CO) 411.6

Fc1ccc(CP)cc1 + hydrogen bromide (Br) → Fc1ccc(Br)cc1 + methylphosphine (CP): ΔH 27.9 kJ/mol
  broken: C-C in Fc1ccc(CP)cc1 417.2, Br-H in hydrogen bromide (Br) 364.7
  formed: C-Br in Fc1ccc(Br)cc1 343.9, C-H in methylphosphine (CP) 410.1

CC(O)(C#N)Oc1ccccc1 + hydrogen peroxide (OO) → CC(O)(O)C#N + hydroperoxybenzene (OOc1ccccc1): ΔH -9.9 kJ/mol
  broken: C-O in CC(O)(C#N)Oc1ccccc1 240.3, O-O in hydrogen peroxide (OO) 209.5
  formed: C-O in CC(O)(O)C#N 364.8, O-O in hydroperoxybenzene (OOc1ccccc1) 94.9